Calculated electron affinities of radicals (isolated molecules, 298.15 K, from a machine-learned potential, ±0.6 kcal/mol)

radical	anion	electron affinity (kcal/mol)
[C]#CCc1ccc(OC(C)=O)cc1	[C-]#CCc1ccc(OC(C)=O)cc1	73.6
C#CCc1ccc(OC([CH2])=O)cc1	C#CCc1ccc(OC([CH2-])=O)cc1	51.4